Computed enthalpies of isomers (isolated molecules, 298.15 K, machine-learned potential, ±0.3 kcal/mol)

C11H13N

isomer,relative enthalpy (kcal/mol)
C=C/C(Cc1ccccc1)=N\C,0.5
C=C/C(Cc1ccccc1)=N/C,0.0

C13H11ClO2

isomer,relative enthalpy (kcal/mol)
C#CC/C(O)=C\C(=O)Cc1ccc(Cl)cc1,8.4
C#CC/C(O)=C/C(=O)Cc1ccc(Cl)cc1,0.0

C7H12O2S

isomer,relative enthalpy (kcal/mol)
C[S@](=O)/C=C\[C@H](O)C1CC1,1.0
C[S@](=O)/C=C\[C@@H](O)C1CC1,0.9
C[S@](=O)/C=C/[C@@H](O)C1CC1,0.0
C[S@](=O)/C=C/[C@H](O)C1CC1,0.0

C17H33N3

isomer,relative enthalpy (kcal/mol)
N[C@H]1CC[C@H](CCC[C@@H]2NCC[C@@H]3CCCC[C@@H]32)CN1,10.3
N[C@H]1CC[C@H](CCC[C@@H]2NCC[C@H]3CCCC[C@@H]32)CN1,6.9
N[C@H]1CC[C@H](CCC[C@H]2NCC[C@H]3CCCC[C@H]32)CN1,5.3
N[C@H]1CC[C@H](CCC[C@@H]2NCC[C@@H]3CCCC[C@H]32)CN1,0.0

C11H11F4N3O4S2

isomer,relative enthalpy (kcal/mol)
NS(=O)(=O)[C@H]1C[C@@](C(=O)Oc2cnccn2)(C(F)(F)F)C[C@@]1(F)S,4.2
NS(=O)(=O)[C@H]1C[C@@](C(=O)Oc2cnccn2)(C(F)(F)F)C[C@]1(F)S,2.6
NS(=O)(=O)[C@H]1C[C@](C(=O)Oc2cnccn2)(C(F)(F)F)C[C@]1(F)S,1.9
NS(=O)(=O)[C@H]1C[C@](C(=O)Oc2cnccn2)(C(F)(F)F)C[C@@]1(F)S,0.0

C12H17N3OS

isomer,relative enthalpy (kcal/mol)
C(=N\[C@H]1CCCCSCC1)/Oc1cccnn1,0.4
C(=N/[C@H]1CCCCSCC1)/Oc1cccnn1,0.0